# Geometry and vibrations of CN(C)[C@]1(C(C)(C)C)CCC[C@H]2OC[C@H](NO)C[C@@H]21, C15H30N2O2, calculated (gas phase, Å, at the energy minimum)

49
C15H30N2O2
C 0.06 -2.24 0.94
N 1.09 -1.22 0.89
C 2.40 -1.83 1.04
C 0.96 -0.01 0.04
C 1.39 -0.20 -1.48
C 0.88 -1.52 -2.07
C 0.90 0.96 -2.37
C 2.92 -0.21 -1.68
C 1.89 1.06 0.67
C 1.57 1.34 2.13
C 0.14 1.83 2.28
C -0.85 0.89 1.63
O -2.10 1.57 1.72
C -3.17 0.84 1.16
C -2.95 0.67 -0.33
N -4.01 -0.07 -1.01
O -5.26 0.61 -0.75
C -1.65 -0.09 -0.57
C -0.48 0.60 0.16
H 0.37 -2.98 1.68
H -0.89 -1.84 1.29
H -0.12 -2.77 0.00
H 3.17 -1.08 1.13
H 2.40 -2.41 1.96
H 2.67 -2.51 0.22
H 1.12 -1.56 -3.13
H -0.19 -1.66 -1.97
H 1.38 -2.37 -1.60
H 1.24 1.92 -1.99
H 1.33 0.84 -3.37
H -0.18 1.00 -2.48
H 3.36 0.77 -1.49
H 3.43 -0.94 -1.05
H 3.13 -0.47 -2.72
H 2.93 0.77 0.58
H 1.78 1.98 0.10
H 2.26 2.09 2.52
H 1.72 0.43 2.72
H 0.03 2.80 1.80
H -0.13 1.96 3.33
H -0.92 -0.04 2.20
H -4.08 1.40 1.36
H -3.25 -0.15 1.63
H -2.90 1.66 -0.79
H -4.13 -0.96 -0.53
H -5.59 0.78 -1.63
H -1.80 -1.12 -0.24
H -1.47 -0.13 -1.64
H -0.40 1.59 -0.30

Harmonic vibrations (cm^-1): 53, 75, 108, 120, 132, 152, 165, 196, 204, 228, 240, 245, 266, 273, 281, 290, 298, 317, 323, 333, 345, 349, 355, 371, 388, 399, 424, 431, 447, 459, 480, 506, 529, 547, 574, 604, 618, 721, 794, 838, 854, 873, 895, 915, 924, 936, 939, 949, 956, 961, 998, 1013, 1028, 1029, 1038, 1058, 1060, 1083, 1086, 1097, 1120, 1128, 1147, 1154, 1158, 1169, 1172, 1184, 1209, 1225, 1241, 1247, 1259, 1264, 1282, 1287, 1296, 1311, 1319, 1326, 1331, 1344, 1370, 1374, 1381, 1391, 1395, 1399, 1402, 1408, 1409, 1420, 1434, 1448, 1479, 1485, 1487, 1491, 1492, 1497, 1499, 1503, 1505, 1506, 1511, 1515, 1526, 1528, 1532, 1536, 1543, 2945, 2958, 2997, 3006, 3025, 3032, 3036, 3038, 3043, 3044, 3048, 3055, 3057, 3076, 3085, 3086, 3096, 3099, 3106, 3109, 3121, 3130, 3131, 3140, 3146, 3148, 3156, 3158, 3450, 3839
Zero-point energy: 1179.3 kJ/mol
Entropy at 298.15 K (vibrations below 60 cm^-1 counted as 60): 577.2 J/(mol K)
Rotational constants (GHz): 0.557, 0.282, 0.240